Effects of one substituent, calculated (gas phase, 298.15 K, from a machine-learned potential, ±0.5 kcal/mol)

Bond dissociation enthalpy:

substituent,molecule,product,bond dissociation enthalpy (kcal/mol)
benzyl,O=Cc1ccc(Cc2ccccc2)s1,O=Cc1[c]cc(Cc2ccccc2)s1 + [H],115.7
isopropyl,CC(C)c1ccc(C=O)s1,CC(C)c1c[c]c(C=O)s1 + [H],115.8
hydroxymethyl,O=Cc1ccc(CO)s1,O=Cc1[c]cc(CO)s1 + [H],115.8
chloro,O=Cc1ccc(Cl)s1,O=Cc1[c]cc(Cl)s1 + [H],116.0
formyl,O=Cc1ccc(C=O)s1,O=Cc1[c]cc(C=O)s1 + [H],116.2

substituent,molecule,product,bond dissociation enthalpy (kcal/mol)
carbamoyl,NC(=O)c1c[nH]c2cc(C(=O)O)ccc12,NC(=O)c1c[nH]c2cc(C(=O)O)c[c]c12 + [H],111.5
isopropyl,CC(C)c1c[nH]c2cc(C(=O)O)ccc12,CC(C)c1c[nH]c2cc(C(=O)O)c[c]c12 + [H],112.4
ethyl,CCc1c[nH]c2cc(C(=O)O)ccc12,CCc1c[nH]c2cc(C(=O)O)c[c]c12 + [H],113.1
acetoxy,CC(=O)Oc1c[nH]c2cc(C(=O)O)ccc12,CC(=O)Oc1c[nH]c2cc(C(=O)O)c[c]c12 + [H],114.1
mercapto,O=C(O)c1ccc2c(S)c[nH]c2c1,O=C(O)c1c[c]c2c(S)c[nH]c2c1 + [H],114.3

Proton affinity:

substituent,molecule,product,proton affinity (kcal/mol)
hydroxy,NCC(O)CCc1ccccc1,[NH3+]CC(O)CCc1ccccc1,228.4
H,NCCCCc1ccccc1,[NH3+]CCCCc1ccccc1,230.3
hydroxymethyl,NCC(CO)CCc1ccccc1,[NH3+]CC(CO)CCc1ccccc1,231.7
propargyl,C#CCC(CN)CCc1ccccc1,C#CCC(C[NH3+])CCc1ccccc1,232.0
amino,NCC(N)CCc1ccccc1,NC(C[NH3+])CCc1ccccc1,233.8